# Computed bond lengths and angles of O=[N+]([O-])/C=C/C(O)O (gas phase, atoms numbered as in the SMILES, hydrogens last)

bond    length (Å)
O1=N2   1.224
N2-O3   1.221
N2-C4   1.458
C4=C5   1.325
C5-C6   1.498
C6-O7   1.403
C6-O8   1.399
C4-H9   1.075
C5-H10  1.081
C6-H11  1.092
O7-H12  0.962
O8-H13  0.960

angle     value (degrees)
O1-N2-O3  125.3
O1-N2-C4  115.6
O3-N2-C4  119.2
N2-C4-C5  120.2
C4-C5-C6  123.0
C5-C6-O7  111.0
C5-C6-O8  108.5
O7-C6-O8  112.1